## Bonds broken and formed, computed (gas phase, 298.15 K, bond dissociation enthalpies in kJ/mol, machine-learned potential, ±2 kJ/mol)

C=Cc1cccc(OCN)c1 + hydrogen bromide (Br) → C=Cc1cccc(Br)c1 + NCO
Broken: C-O in C=Cc1cccc(OCN)c1 423.9, Br-H in hydrogen bromide (Br) 364.7
Formed: C-Br in C=Cc1cccc(Br)c1 343.3, O-H in NCO 438.2
ΔH = 788.6 - 781.5 = 7.1 kJ/mol